Computed deprotonation enthalpies (isolated molecules, 298.15 K, from a machine-learned potential, ±0.02 eV)

C#CC#CCC1CCC1:

ion formed: atom, deprotonation enthalpy (eV)
[C-]#CC#CCC1CCC1: C, 15.928

O=C(O)CC#CCCO:

O=C([O-])CC#CCCO: O, 14.392
O=C(O)[CH-]C#CCCO: C, 15.041

C1Cc2n[nH]nc2C1:

C1Cc2n[n-]nc2C1: N, 15.092

Sc1cc(C2CC2)on1:

[S-]c1cc(C2CC2)on1: S, 14.567

C#CCC(C)C(F)(F)F:

[C-]#CCC(C)C(F)(F)F: C, 16.174